One bond to hydrogen stretched or pressed: calculated positions (Å) and forces (eV/Å, ±0.009); atoms in the order of the SMILES, hydrogens last

molecule,bond,relaxed length (Å),length (Å),"force on H, away from its neighbour (eV/Å)",energy above the relaxed shape (eV)
C=C[C@H](N/C=C\C(C)=O)C(N)=O,C5–H18,1.085,1.193,-2.754,0.166
NC[C@H]1CC[C@@H](CC(=O)O)C1=O,C7–H24,1.090,0.960,6.321,0.362
C=COC/C=C\CCO,C8–H20,1.089,1.002,3.747,0.150
C1=CCN(c2cccs2)C=C1,C10–H19,1.080,1.296,-4.241,0.561
O/N=C(\C[SiH3])C1CCC1,C9–H21,1.088,0.957,6.431,0.368
COC/C(=C\OC(C)=O)C1CC1,C10–H22,1.082,1.190,-2.730,0.164
C=C[C@H](N/C=C/C(F)F)C1CCC1,C11–H24,1.090,1.200,-2.609,0.158

C=C[C@H](N/C=C\C(C)=O)C(N)=O

atom x y z Fx Fy Fz
C1 0.129 3.032 -0.245 -0.004 0.006 0.004
C2 0.686 2.568 0.871 0.000 0.029 0.008
C3 0.961 1.115 1.149 0.017 0.004 0.018
N4 0.354 0.238 0.186 0.171 -0.020 0.041
C5 0.984 -0.808 -0.372 2.367 -0.345 0.673
C6 0.420 -1.673 -1.265 0.136 -0.020 0.046
C7 -0.950 -1.535 -1.696 -0.023 0.049 0.020
C8 -1.470 -2.537 -2.694 0.014 -0.024 0.013
O9 -1.686 -0.633 -1.279 -0.006 -0.006 0.002
C10 0.576 0.816 2.608 -0.008 0.009 0.041
N11 -0.285 -0.208 2.795 -0.012 -0.002 -0.029
O12 1.052 1.475 3.511 -0.005 -0.013 -0.023
H13 -0.041 4.091 -0.368 -0.001 -0.001 -0.004
H14 -0.167 2.383 -1.057 0.000 -0.002 0.004
H15 0.975 3.235 1.672 -0.006 -0.019 -0.018
H16 2.043 0.955 1.118 -0.014 -0.005 -0.003
H17 -0.601 0.381 -0.133 -0.009 -0.026 -0.029
H18 2.119 -0.957 -0.036 -2.622 0.363 -0.762
H19 1.025 -2.475 -1.659 -0.006 0.001 -0.002
H20 -1.342 -3.550 -2.313 -0.001 0.009 -0.007
H21 -0.901 -2.463 -3.621 -0.004 -0.001 -0.005
H22 -2.519 -2.345 -2.892 0.001 0.007 -0.003
H23 -0.585 -0.410 3.731 0.005 -0.001 -0.009
H24 -0.678 -0.706 2.019 0.010 0.008 0.024

NC[C@H]1CC[C@@H](CC(=O)O)C1=O

atom x y z Fx Fy Fz
N1 0.531 -2.326 0.297 0.022 0.005 0.002
C2 1.084 -1.640 1.460 -0.036 -0.014 0.011
C3 1.311 -0.157 1.172 0.007 0.015 -0.009
C4 2.013 0.144 -0.161 0.004 0.001 0.000
C5 0.900 0.589 -1.124 -0.002 -0.007 -0.024
C6 -0.064 1.365 -0.226 -0.027 -0.056 0.076
C7 -1.473 1.629 -0.716 -0.036 -3.202 5.091
C8 -2.286 0.387 -0.953 0.038 -0.135 0.140
O9 -1.948 -0.748 -0.734 -0.028 0.034 -0.020
O10 -3.496 0.689 -1.457 -0.027 -0.004 -0.021
C11 -0.011 0.599 1.087 -0.027 0.005 0.033
O12 -0.879 0.597 1.928 0.039 0.002 -0.037
H13 -0.411 -2.006 0.107 -0.015 0.006 -0.001
H14 0.477 -3.319 0.475 0.002 -0.002 0.002
H15 2.048 -2.094 1.689 0.012 -0.004 0.002
H16 0.459 -1.711 2.357 0.011 0.001 -0.012
H17 1.853 0.258 2.024 0.005 -0.003 0.007
H18 2.732 0.954 -0.029 -0.006 -0.004 -0.001
H19 2.544 -0.727 -0.538 -0.001 0.000 0.000
H20 1.277 1.194 -1.947 0.006 -0.003 0.005
H21 0.404 -0.288 -1.535 0.003 0.002 0.007
H22 0.395 2.335 0.000 0.006 0.015 0.003
H23 -2.021 2.216 0.024 -0.003 -0.065 0.090
H24 -1.474 2.141 -1.528 0.029 3.382 -5.340
H25 -3.966 -0.148 -1.562 0.024 0.029 -0.002

C=COC/C=C\CCO

atom x y z Fx Fy Fz
C1 -0.211 -3.150 0.945 -0.025 0.009 -0.009
C2 -1.159 -2.349 0.459 0.015 -0.011 0.007
O3 -0.998 -1.283 -0.365 -0.016 0.002 0.000
C4 0.351 -0.986 -0.737 -0.003 0.006 0.018
C5 0.299 0.191 -1.652 0.005 -0.021 -0.005
C6 0.585 1.450 -1.307 0.025 0.031 0.010
C7 0.981 1.947 0.051 -0.040 -0.014 -0.065
C8 -0.246 2.328 0.880 -1.019 -1.590 -2.985
O9 -0.980 1.202 1.309 -0.050 -0.081 -0.025
H10 -0.509 -3.957 1.594 -0.005 -0.010 0.007
H11 0.838 -3.033 0.730 0.017 0.006 -0.003
H12 -2.204 -2.486 0.696 0.004 0.004 -0.004
H13 0.778 -1.857 -1.238 0.006 -0.011 -0.006
H14 0.928 -0.781 0.166 0.006 0.004 -0.009
H15 -0.036 -0.008 -2.663 -0.004 -0.003 -0.001
H16 0.463 2.213 -2.068 -0.005 -0.004 -0.002
H17 1.617 2.827 -0.058 0.001 0.003 -0.002
H18 1.546 1.202 0.609 0.005 -0.015 0.006
H19 -0.878 3.018 0.311 -0.015 -0.030 -0.068
H20 0.047 2.798 1.715 1.103 1.739 3.130
H21 -1.240 0.678 0.544 -0.007 -0.012 0.007

C1=CCN(c2cccs2)C=C1

atom x y z Fx Fy Fz
C1 2.069 -1.276 -1.920 -0.028 0.046 0.007
C2 1.664 -0.007 -2.044 -0.009 0.040 -0.011
C3 0.666 0.626 -1.122 0.057 -0.033 -0.065
N4 0.189 -0.300 -0.094 -0.075 -0.181 0.192
C5 -0.734 0.213 0.793 -0.036 0.019 0.035
C6 -1.253 1.486 0.796 0.014 -0.014 -0.011
C7 -2.185 1.685 1.856 -0.006 -0.024 0.024
C8 -2.358 0.582 2.631 -0.018 0.030 -0.001
S9 -1.388 -0.734 2.090 -0.024 0.017 0.020
C10 0.644 -1.599 -0.008 -1.492 -2.028 2.808
C11 1.546 -2.116 -0.861 -0.043 -0.187 0.151
H12 2.792 -1.681 -2.614 -0.003 -0.014 0.014
H13 2.048 0.627 -2.831 -0.003 -0.007 0.009
H14 -0.198 0.995 -1.690 -0.015 0.000 0.001
H15 1.103 1.504 -0.628 0.002 0.009 0.012
H16 -0.988 2.245 0.080 0.000 0.006 0.001
H17 -2.702 2.616 2.027 -0.007 0.013 0.001
H18 -2.997 0.453 3.488 0.016 0.002 -0.017
H19 0.135 -2.299 0.957 1.668 2.285 -3.160
H20 1.863 -3.139 -0.746 0.000 0.018 -0.009

O/N=C(\C[SiH3])C1CCC1

atom x y z Fx Fy Fz
O1 -1.272 -2.255 -1.400 -0.001 0.020 0.007
N2 -0.433 -1.767 -0.375 -0.001 -0.015 0.013
C3 -0.372 -0.489 -0.402 0.017 0.018 0.025
C4 -1.082 0.372 -1.394 0.003 0.046 0.026
Si5 -0.055 0.599 -2.954 -0.006 0.002 -0.011
C6 0.482 0.176 0.625 0.070 0.086 -0.047
C7 -0.223 0.989 1.745 -0.010 -0.004 0.005
C8 0.886 0.508 2.706 0.070 0.057 -0.046
C9 1.172 -0.651 1.727 3.364 4.968 -1.362
H10 -1.234 -3.201 -1.251 0.006 -0.027 -0.001
H11 -2.037 -0.071 -1.671 -0.012 -0.004 -0.009
H12 -1.264 1.358 -0.958 0.004 -0.036 -0.013
H13 1.212 1.273 -2.603 0.007 0.001 -0.001
H14 0.249 -0.700 -3.575 -0.003 -0.003 0.000
H15 -0.792 1.448 -3.912 0.002 -0.001 0.006
H16 1.208 0.819 0.121 -0.024 0.008 -0.003
H17 -0.352 2.059 1.599 -0.001 0.004 -0.003
H18 -1.184 0.538 1.993 0.006 0.004 -0.003
H19 1.713 1.216 2.735 -0.027 -0.003 0.011
H20 0.598 0.255 3.723 -0.011 -0.014 0.012
H21 0.650 -1.426 1.934 -3.514 -5.195 1.420
H22 2.204 -0.948 1.561 0.062 0.090 -0.024

COC/C(=C\OC(C)=O)C1CC1

atom x y z Fx Fy Fz
C1 2.562 0.355 -1.263 0.010 -0.006 0.000
O2 2.233 1.352 -0.322 0.009 -0.007 0.017
C3 1.310 0.881 0.647 0.035 0.013 0.000
C4 -0.067 0.711 0.068 0.038 0.081 -0.078
C5 -0.675 -0.471 -0.028 -0.029 0.010 -0.012
O6 -0.053 -1.617 0.436 0.012 -0.017 0.011
C7 -0.759 -2.779 0.351 -0.032 0.000 -0.005
C8 0.062 -3.919 0.867 0.045 0.015 0.004
O9 -1.876 -2.851 -0.082 0.016 0.002 0.005
C10 -0.716 1.948 -0.430 1.305 1.215 -1.741
C11 -2.206 2.087 -0.523 0.035 0.040 -0.070
C12 -1.452 2.837 0.540 0.055 0.038 -0.050
H13 3.027 -0.506 -0.773 -0.007 0.003 0.000
H14 3.269 0.795 -1.960 0.002 0.002 0.001
H15 1.682 0.010 -1.812 -0.010 0.002 -0.007
H16 1.284 1.648 1.421 -0.006 -0.002 -0.003
H17 1.668 -0.053 1.085 -0.005 -0.004 0.003
H18 -1.654 -0.628 -0.453 0.007 0.000 -0.002
H19 -0.530 -4.826 0.852 -0.009 -0.004 -0.006
H20 0.947 -4.039 0.244 -0.021 0.002 0.013
H21 0.398 -3.702 1.879 -0.005 -0.003 -0.011
H22 -0.082 2.526 -1.255 -1.438 -1.343 1.892
H23 -2.605 2.649 -1.354 -0.003 -0.008 0.012
H24 -2.819 1.260 -0.202 -0.002 -0.020 0.001
H25 -1.339 3.905 0.435 -0.015 -0.004 0.011
H26 -1.550 2.479 1.555 0.011 -0.006 0.015

C=C[C@H](N/C=C/C(F)F)C1CCC1

atom x y z Fx Fy Fz
C1 -2.600 -0.184 -0.533 -0.009 0.010 -0.003
C2 -1.509 0.551 -0.735 -0.006 0.004 -0.006
C3 -0.128 0.135 -0.317 0.001 0.003 0.003
N4 0.575 1.215 0.352 0.033 0.031 0.007
C5 0.342 1.505 1.675 0.020 0.019 0.012
C6 -0.686 1.069 2.417 0.008 0.000 -0.017
C7 -0.853 1.476 3.832 0.018 0.006 0.010
F8 -0.885 0.373 4.643 -0.001 -0.004 0.005
F9 0.184 2.247 4.262 -0.006 -0.008 -0.003
C10 0.680 -0.288 -1.531 -0.040 -0.120 0.101
C11 0.249 -1.567 -2.278 -1.020 -1.479 1.481
C12 1.743 -1.911 -2.460 -0.019 -0.061 0.084
C13 2.064 -0.942 -1.299 0.004 0.003 -0.006
H14 -2.552 -1.122 0.006 0.007 -0.012 0.006
H15 -3.568 0.130 -0.894 -0.002 0.005 -0.003
H16 -1.572 1.495 -1.266 0.000 -0.003 0.002
H17 -0.209 -0.728 0.359 0.002 -0.004 -0.009
H18 1.529 1.342 0.060 -0.024 -0.011 0.007
H19 1.069 2.174 2.117 -0.016 -0.012 -0.014
H20 -1.457 0.427 2.020 -0.007 -0.006 -0.003
H21 -1.770 2.030 4.033 -0.012 0.008 0.000
H22 0.762 0.552 -2.225 -0.009 0.009 -0.034
H23 -0.369 -1.454 -3.165 -0.052 -0.070 0.057
H24 -0.288 -2.331 -1.525 1.158 1.668 -1.639
H25 2.042 -2.950 -2.345 0.004 0.019 -0.013
H26 2.125 -1.532 -3.406 -0.019 0.005 -0.014
H27 2.085 -1.462 -0.340 -0.005 0.003 -0.013
H28 2.953 -0.320 -1.388 -0.008 -0.001 0.000